Geometry and vibrations, calculated (isolated molecules, Å, at the energy minimum):

OC[C@@H](/N=N/[C@H]1CCO[C@H]2CCC[C@H]12)n1nc(Cl)cc1Cl, C13H18Cl2N4O2

Frequencies (harmonic, cm-1): 10, 24, 40, 55, 73, 77, 81, 133, 152, 164, 177, 184, 202, 226, 271, 284, 313, 327, 347, 357, 413, 435, 442, 471, 479, 510, 540, 565, 587, 604, 630, 646, 673, 677, 707, 769, 790, 837, 860, 886, 891, 914, 931, 960, 969, 976, 995, 996, 1024, 1051, 1062, 1081, 1086, 1108, 1113, 1134, 1147, 1148, 1159, 1174, 1201, 1207, 1234, 1240, 1272, 1277, 1280, 1291, 1300, 1319, 1323, 1329, 1337, 1345, 1371, 1375, 1379, 1393, 1394, 1406, 1412, 1420, 1422, 1462, 1481, 1487, 1495, 1498, 1504, 1508, 1523, 1542, 1623, 2933, 2986, 3016, 3027, 3033, 3044, 3048, 3062, 3072, 3087, 3100, 3101, 3114, 3117, 3122, 3128, 3294, 3736
Zero-point energy: 198.2 kcal/mol
Entropy at 298.15 K (vibrations below 60 cm^-1 counted as 60): 604.1 J/(mol K)
Rotational constants (GHz): 0.360, 0.158, 0.149

39
OC[C@@H](/N=N/[C@H]1CCO[C@H]2CCC[C@H]12)n1nc(Cl)cc1Cl C13H18Cl2N4O2
H 2.35 -0.15 -0.05
H -1.65 1.06 -4.06
H -1.52 2.81 -3.80
H -1.80 -3.13 2.95
H 0.69 2.39 -3.28
H 3.61 -2.26 -0.09
H 0.59 -0.47 1.69
H 0.47 -3.80 3.27
H -0.09 -1.76 -0.99
C -1.31 3.02 0.06
C -1.29 -1.51 1.57
H -1.85 -0.58 1.71
H 0.97 -2.14 3.57
C -1.11 -2.29 2.90
H -1.83 -2.11 0.84
N -0.94 0.29 -1.63
N -0.11 0.33 -0.72
N -0.95 2.71 -1.21
Cl -2.66 2.30 0.80
C -0.44 3.96 0.55
H 2.18 -3.16 -0.62
C 0.40 -1.00 -0.37
O 2.21 -2.52 1.34
C -1.45 1.62 -2.02
C 0.45 4.14 -0.52
H -1.33 -1.66 3.76
C -1.13 1.84 -3.50
O 0.24 1.71 -3.79
H 2.15 -0.92 -1.63
H 0.42 -3.38 0.86
C 0.82 -2.57 1.50
C 2.53 -2.30 -0.03
C 0.36 -2.77 2.93
H -2.53 1.58 -1.90
C 1.92 -1.01 -0.57
H -0.45 4.44 1.50
C 0.13 -1.27 1.10
N 0.17 3.38 -1.57
Cl 1.79 5.19 -0.56

OC[C@@H](NC(F)(F)F)c1coc(Oc2ccc3nsnc3c2)c1, C13H10F3N3O3S

Frequencies (harmonic, cm-1): 10, 17, 22, 42, 47, 62, 95, 104, 138, 163, 192, 218, 233, 258, 274, 313, 345, 359, 371, 424, 432, 439, 445, 472, 527, 543, 559, 580, 601, 614, 644, 655, 664, 674, 695, 727, 755, 770, 776, 788, 805, 816, 835, 840, 874, 887, 892, 901, 940, 974, 978, 981, 998, 1021, 1081, 1132, 1145, 1150, 1152, 1172, 1200, 1220, 1232, 1245, 1248, 1287, 1324, 1335, 1340, 1348, 1371, 1395, 1407, 1431, 1445, 1478, 1502, 1516, 1525, 1566, 1612, 1653, 1668, 3038, 3049, 3115, 3205, 3223, 3229, 3288, 3289, 3565, 3794
Zero-point energy: 144.0 kcal/mol
Entropy at 298.15 K (vibrations below 60 cm^-1 counted as 60): 606.5 J/(mol K)
Rotational constants (GHz): 0.475, 0.093, 0.087

33
OC[C@@H](NC(F)(F)F)c1coc(Oc2ccc3nsnc3c2)c1 C13H10F3N3O3S
N -3.75 -3.91 -1.69
H 1.90 1.58 -1.81
H -3.59 -1.14 -1.82
C 3.69 2.37 -1.55
C -3.21 -1.63 -0.94
H 3.80 1.22 1.36
C -1.47 1.05 0.10
O -1.55 2.37 0.28
H 0.15 -0.41 -0.05
H -1.78 -0.89 2.06
O 2.59 -0.39 0.89
H 2.35 2.94 0.50
C 2.10 1.91 0.24
H 2.26 1.10 2.22
H -1.84 -3.37 2.34
O -2.68 0.46 0.00
N -2.87 -5.01 0.37
C 2.74 0.97 1.26
C -3.26 -3.04 -0.79
F 4.74 2.25 -0.74
C -0.19 0.61 0.05
N 2.63 1.58 -1.11
C -2.76 -3.67 0.39
C -2.67 -0.92 0.09
S -3.56 -5.37 -1.04
F 3.41 3.70 -1.61
C -0.26 2.83 0.34
C 0.61 1.80 0.22
C -2.18 -1.53 1.29
F 4.04 2.01 -2.78
H 2.95 -0.47 0.00
C -2.21 -2.89 1.44
H -0.14 3.88 0.48

OC[C@@H](N[C@@H]1CCC[C@@H]2CCC[C@@H]3CCC[C@@]321)c1cncnn1, C18H28N4O

Frequencies (harmonic, cm-1): 23, 32, 38, 64, 82, 101, 130, 136, 149, 164, 186, 211, 231, 262, 277, 286, 316, 323, 326, 336, 382, 384, 391, 412, 423, 456, 494, 517, 528, 553, 582, 589, 608, 638, 695, 707, 741, 782, 791, 826, 830, 845, 851, 866, 882, 904, 912, 920, 922, 937, 953, 964, 980, 993, 1008, 1012, 1025, 1036, 1040, 1055, 1060, 1076, 1080, 1085, 1097, 1100, 1115, 1129, 1143, 1148, 1155, 1163, 1174, 1186, 1196, 1198, 1213, 1230, 1240, 1249, 1257, 1268, 1278, 1289, 1292, 1308, 1310, 1317, 1329, 1335, 1341, 1346, 1362, 1365, 1371, 1373, 1379, 1387, 1389, 1393, 1398, 1402, 1411, 1415, 1422, 1444, 1481, 1488, 1492, 1494, 1496, 1503, 1505, 1506, 1516, 1528, 1548, 1560, 1610, 2895, 2962, 2964, 3005, 3014, 3017, 3019, 3022, 3025, 3036, 3044, 3052, 3054, 3062, 3065, 3068, 3069, 3075, 3077, 3085, 3089, 3103, 3105, 3121, 3195, 3208, 3537, 3835
Zero-point energy: 284.3 kcal/mol
Entropy at 298.15 K (vibrations below 60 cm^-1 counted as 60): 607.3 J/(mol K)
Rotational constants (GHz): 0.468, 0.171, 0.150

51
OC[C@@H](N[C@@H]1CCC[C@@H]2CCC[C@@H]3CCC[C@@]321)c1cncnn1 C18H28N4O
H -0.19 3.76 0.17
H -1.84 -2.80 0.20
H 1.13 0.82 1.17
C 3.37 -1.32 -0.82
C -3.64 0.80 -0.60
O 2.30 0.76 3.10
H -2.66 -0.53 0.71
H -4.53 2.58 0.25
C -0.59 1.08 -1.60
N 4.13 -3.70 0.17
H 0.29 3.04 -2.02
H 3.04 -0.36 -1.20
C -1.12 1.86 0.61
C -2.39 2.69 0.37
H -0.12 0.31 -2.20
H 5.17 -3.88 -1.58
H -3.44 -1.77 -1.32
H 0.55 -2.52 -0.01
H -1.44 1.45 -2.17
C -1.46 -2.38 -0.74
N 4.17 -2.06 -1.56
C -2.44 -1.34 -1.24
H -3.54 1.22 -1.60
C 3.01 -0.10 2.23
H -4.56 0.22 -0.59
H 0.95 2.61 0.79
H 1.51 -1.60 1.99
H -1.38 -3.22 -1.44
H 3.62 0.56 1.60
C -1.09 0.55 -0.24
C 0.39 2.23 -1.29
H -2.17 -1.01 -2.25
H -1.07 1.61 1.68
H -0.59 -0.80 1.34
C -2.47 -0.14 -0.30
H 1.41 1.87 -1.35
N 1.21 -0.01 0.60
C -0.08 -1.78 -0.49
H 0.40 -1.54 -1.44
C 0.08 2.71 0.14
N 3.32 -2.94 0.92
H 1.89 0.22 3.79
H -2.31 3.15 -0.62
C 2.08 -0.92 1.34
H -3.82 1.48 1.43
C -0.14 -0.52 0.37
H 3.68 -0.77 2.77
C 2.94 -1.76 0.44
H -2.39 3.52 1.09
C 4.51 -3.23 -1.01
C -3.68 1.91 0.43

OC[C@@H](N[C@@H]1CCC[C@@H]2CCC[C@@H]3CCC[C@]321)c1cncnn1, C18H28N4O

Frequencies (harmonic, cm-1): 20, 24, 37, 82, 85, 109, 125, 145, 160, 192, 201, 212, 239, 246, 270, 284, 328, 333, 372, 380, 384, 414, 431, 445, 449, 463, 483, 501, 528, 567, 579, 598, 607, 647, 679, 729, 752, 771, 786, 817, 828, 845, 856, 865, 880, 886, 903, 908, 914, 930, 934, 948, 977, 990, 1000, 1011, 1018, 1025, 1036, 1050, 1057, 1072, 1077, 1083, 1090, 1103, 1115, 1118, 1138, 1156, 1161, 1168, 1170, 1183, 1198, 1210, 1216, 1221, 1229, 1236, 1261, 1264, 1271, 1284, 1296, 1303, 1312, 1322, 1328, 1333, 1342, 1351, 1356, 1366, 1369, 1377, 1384, 1385, 1387, 1397, 1400, 1410, 1418, 1427, 1431, 1447, 1484, 1486, 1490, 1496, 1497, 1500, 1505, 1509, 1518, 1524, 1531, 1562, 1616, 2944, 2953, 2986, 3006, 3013, 3019, 3028, 3030, 3033, 3040, 3040, 3044, 3047, 3060, 3065, 3069, 3070, 3078, 3082, 3087, 3094, 3102, 3114, 3117, 3178, 3213, 3533, 3749
Zero-point energy: 284.5 kcal/mol
Entropy at 298.15 K (vibrations below 60 cm^-1 counted as 60): 597.8 J/(mol K)
Rotational constants (GHz): 0.435, 0.190, 0.173

51
OC[C@@H](N[C@@H]1CCC[C@@H]2CCC[C@@H]3CCC[C@]321)c1cncnn1 C18H28N4O
C -0.84 -1.39 3.15
H 0.92 -2.68 2.82
C -0.82 0.15 2.95
C 1.12 -0.69 1.95
H -0.05 -2.42 1.38
C -1.11 2.59 0.06
H -0.94 3.02 2.15
H 1.54 1.64 -0.42
H 0.69 0.24 -6.46
C 0.03 0.38 1.68
H -1.82 3.40 -0.12
C -1.12 -2.46 -1.47
H -0.32 0.63 3.80
H -2.55 1.38 1.10
H -2.13 -0.60 -1.69
H 3.01 -1.47 1.32
C 2.91 0.65 0.90
H 1.14 1.93 2.59
H -1.58 -2.63 -0.49
C -0.27 2.88 1.29
H -2.50 1.08 -0.62
C 0.71 1.75 1.59
H 3.38 0.87 1.87
H -1.54 -0.77 0.78
H -0.71 -1.64 4.20
H -1.80 -1.81 2.84
H 1.56 -0.36 2.90
N -0.65 -0.99 -5.47
C -1.10 -0.96 -1.73
H -1.82 0.58 2.89
H 0.25 0.43 -1.18
C -1.08 -1.30 -4.27
H -1.72 -2.99 -2.21
H 2.38 2.72 0.65
H 3.70 0.67 0.15
N -0.24 -0.33 -0.74
H -1.85 -2.06 -4.19
C 0.30 -0.04 -5.50
H 0.28 3.82 1.17
H 0.72 -2.39 -1.01
C 0.32 -1.94 2.29
H -0.48 2.54 -0.83
C -1.87 1.28 0.25
N 0.35 0.28 -3.25
O 0.18 -3.00 -1.52
C 1.89 1.74 0.61
C 2.28 -0.74 0.97
C -0.93 0.09 0.48
N 0.81 0.60 -4.46
C -0.58 -0.65 -3.12
H 1.95 -1.04 -0.02